**Geometry of CN(C=O)COc1ccccc1, C9H11NO2 (calculated, gas phase, Å, at the energy minimum)**

Rotational constants (GHz): 1.723, 0.636, 0.530

23
CN(C=O)COc1ccccc1 C9H11NO2
C -1.5950 -1.0247 2.0677
N -1.4864 -1.2763 0.6465
C -2.4964 -0.9700 -0.2085
O -2.4848 -1.1616 -1.4082
C -0.2791 -1.8990 0.1711
O 0.8694 -1.1555 0.5112
C 1.0927 0.0311 -0.1417
C 0.3545 0.4825 -1.2301
C 0.6992 1.6992 -1.8187
C 1.7565 2.4562 -1.3358
C 2.4850 1.9903 -0.2436
C 2.1550 0.7848 0.3552
H -1.5323 -1.9586 2.6277
H -0.7988 -0.3618 2.4006
H -2.5539 -0.5558 2.2734
H -3.3540 -0.5158 0.3080
H -0.1334 -2.8535 0.6743
H -0.3793 -2.0489 -0.9015
H -0.4778 -0.0805 -1.6260
H 0.1242 2.0486 -2.6646
H 2.0117 3.3969 -1.8015
H 3.3136 2.5668 0.1428
H 2.7094 0.4057 1.2016